# Isomers of C16H29N5 (calculated, gas phase, 298.15 K, ±0.04 eV)

isomer,enthalpy above the lowest of these (eV)
CC(C)[C@@H]1[C@@H](N)CC[C@@]1(C)/N=C/c1n[nH]nc1C(C)(C)C,0.000
CN(C)[C@@](CN)(CCc1cccc(NN)c1)[C@@H]1CCCN1,1.165